# Computed acidities (isolated molecules, 298.15 K, ±2 kJ/mol)

## COC(=O)CC(C(=O)O)C1CC1

ion formed                  atom  deprotonation enthalpy (kJ/mol)
COC(=O)CC(C(=O)[O-])C1CC1   O     1423
COC(=O)[CH-]C(C(=O)O)C1CC1  C     1463
COC(=O)C[C-](C(=O)O)C1CC1   C     1517

## C=CCCC(=O)OO

ion formed        atom  deprotonation enthalpy (kJ/mol)
C=CCCC(=O)O[O-]   O     1477
C=CC[CH-]C(=O)OO  C     1493

## CC(=O)OCOC(=O)C(N)C=O

ion formed                  atom  deprotonation enthalpy (kJ/mol)
CC(=O)OCOC(=O)[C-](N)C=O    C     1390
[CH2-]C(=O)OCOC(=O)C(N)C=O  C     1481
CC(=O)OCOC(=O)C([NH-])C=O   N     1557

## C#Cc1cc(S)cc(C#Cc2ncncn2)c1

ion formed                      atom  deprotonation enthalpy (kJ/mol)
C#Cc1cc([S-])cc(C#Cc2ncncn2)c1  S     1372
[C-]#Cc1cc(S)cc(C#Cc2ncncn2)c1  C     1514